# Conformers (computed, isolated molecules, atoms numbered as in the SMILES, hydrogens last, machine-learned potential, ±0.4 kJ/mol)

## C=C(C)/C=C/C(=C)SC

conformer: shape | relative energy (kJ/mol)
- 1: C1-C2-C4-C5 180°; C4-C5-C6-C7 -169°; C5-C6-S8-C9 68° | 0.00
- 2: C1-C2-C4-C5 180°; C4-C5-C6-C7 -43°; C5-C6-S8-C9 -49° | 5.85
- 3: C1-C2-C4-C5 36°; C4-C5-C6-C7 169°; C5-C6-S8-C9 -69° | 13.54
- 4: C1-C2-C4-C5 -179°; C4-C5-C6-C7 14°; C5-C6-S8-C9 -64° | 14.71
- 5: C1-C2-C4-C5 -35°; C4-C5-C6-C7 -42°; C5-C6-S8-C9 -48° | 18.34

## C=C(C)/C=C\C(=C)SC

- 1: C1-C2-C4-C5 176°; C4-C5-C6-C7 -74°; C5-C6-S8-C9 173° | 0.00
- 2: C1-C2-C4-C5 176°; C4-C5-C6-C7 -66°; C5-C6-S8-C9 -47° | 3.77
- 3: C1-C2-C4-C5 177°; C4-C5-C6-C7 -77°; C5-C6-S8-C9 24° | 8.76
- 4: C1-C2-C4-C5 -53°; C4-C5-C6-C7 -54°; C5-C6-S8-C9 -51° | 10.86

## CN(C)CCCc1ccc(Cl)cc1

- 1: C1-N2-C4-C5 -67°; N2-C4-C5-C6 -53°; C4-C5-C6-C7 -59°; C5-C6-C7-C8 96° | 0.00
- 2: C1-N2-C4-C5 -172°; N2-C4-C5-C6 56°; C4-C5-C6-C7 -180°; C5-C6-C7-C8 -88° | 5.02
- 3: C1-N2-C4-C5 67°; N2-C4-C5-C6 57°; C4-C5-C6-C7 176°; C5-C6-C7-C8 -90° | 5.15
- 4: C1-N2-C4-C5 -70°; N2-C4-C5-C6 -176°; C4-C5-C6-C7 62°; C5-C6-C7-C8 69° | 7.22
- 5: C1-N2-C4-C5 -171°; N2-C4-C5-C6 172°; C4-C5-C6-C7 64°; C5-C6-C7-C8 -107° | 7.77

## OCc1cnno1

- 1: H8-O1-C2-C3 180°; O1-C2-C3-C4 0° | 0.00
- 2: H8-O1-C2-C3 60°; O1-C2-C3-C4 -112° | 2.53